# Bonds broken and formed, computed (isolated molecules, 298.15 K, bond dissociation enthalpies in kJ/mol, ±2 kJ/mol)

CC(C)(C)c1cncs1 + Br -> CBr + CC(C)c1cncs1: ΔH 30.0 kJ/mol
  broken: C-C in CC(C)(C)c1cncs1 310.7, Br-H in Br 364.7
  formed: C-Br in CBr 293.5, C-H in CC(C)c1cncs1 351.9